**Computed bond dissociation enthalpy by substituent (isolated molecules, 298.15 K, from a machine-learned potential, ±2 kJ/mol)**

substituent,molecule,product,bond dissociation enthalpy (kJ/mol)
tert-butyl,CC(C)(C)CC(=O)CF,CC(C)(C)C[C]=O + [CH2]F,343.7
phenoxy,O=C(CF)COc1ccccc1,O=[C]COc1ccccc1 + [CH2]F,345.4
hydroxymethyl,O=C(CF)CCO,O=[C]CCO + [CH2]F,352.0
nitro,O=C(CF)C[N+](=O)[O-],O=[C]C[N+](=O)[O-] + [CH2]F,351.3
methylsulfonyl,CS(=O)(=O)CC(=O)CF,CS(=O)(=O)C[C]=O + [CH2]F,356.9
trifluoromethyl,O=C(CF)CC(F)(F)F,O=[C]CC(F)(F)F + [CH2]F,348.1
dimethylamino,CN(C)CC(=O)CF,CN(C)C[C]=O + [CH2]F,336.8
H,CC(=O)CF,C[C]=O + [CH2]F,348.2

substituent,molecule,product,bond dissociation enthalpy (kJ/mol)
methoxy,COCCCCCC(C)(C)C,[CH2]CCCOC + [CH2]C(C)(C)C,370.9
acetyl,CC(=O)CCCCCC(C)(C)C,[CH2]CCCC(C)=O + [CH2]C(C)(C)C,370.8
vinyl,C=CCCCCCC(C)(C)C,[CH2]CCCC=C + [CH2]C(C)(C)C,371.2
phenyl,CC(C)(C)CCCCCc1ccccc1,[CH2]C(C)(C)C + [CH2]CCCc1ccccc1,370.2
acetoxy,CC(=O)OCCCCCC(C)(C)C,[CH2]CCCOC(C)=O + [CH2]C(C)(C)C,371.5
methylthio,CSCCCCCC(C)(C)C,[CH2]CCCSC + [CH2]C(C)(C)C,371.3
methyl,CCCCCCC(C)(C)C,[CH2]CCCC + [CH2]C(C)(C)C,370.8
mercapto,CC(C)(C)CCCCCS,[CH2]C(C)(C)C + [CH2]CCCS,371.1

substituent,molecule,product,bond dissociation enthalpy (kJ/mol)
methylsulfonyl,CS(=O)(=O)CCCCCC1CC1,CS(=O)(=O)[CH]CCCCC1CC1 + [H],412.1
dimethylamino,CN(C)CCCCCC1CC1,CN(C)[CH]CCCCC1CC1 + [H],385.3
carboxy,O=C(O)CCCCCC1CC1,O=C(O)[CH]CCCCC1CC1 + [H],393.1
methoxycarbonyl,COC(=O)CCCCCC1CC1,COC(=O)[CH]CCCCC1CC1 + [H],395.0
nitro,O=[N+]([O-])CCCCCC1CC1,O=[N+]([O-])[CH]CCCCC1CC1 + [H],404.0
tert-butyl,CC(C)(C)CCCCCC1CC1,CC(C)(C)[CH]CCCCC1CC1 + [H],415.6
acetamido,CC(=O)NCCCCCC1CC1,CC(=O)N[CH]CCCCC1CC1 + [H],391.3
methoxy,COCCCCCC1CC1,CO[CH]CCCCC1CC1 + [H],398.2